## Enthalpies of homolysis, computed (isolated molecules, 298.15 K, some bonds left out, ±0.02 eV)

### CSC1CCC(F)CC1

bond	radicals formed	enthalpy of homolysis (eV)
C-S	C[S] + FC1CC[CH]CC1	3.147
C-S	[CH3] + FC1CCC([S])CC1	3.188
C-H	CS[C]1CCC(F)CC1 + [H]	4.015
C-H	[CH2]SC1CCC(F)CC1 + [H]	4.046
C-H	CSC1CC[C](F)CC1 + [H]	4.270
C-H	CSC1[CH]CC(F)CC1 + [H]	4.325
C-H	CSC1C[CH]C(F)CC1 + [H]	4.341
C-F	CSC1CC[CH]CC1 + [F]	5.001

### CSC1CCC(OC(F)(F)F)CC1

bond	radicals formed	enthalpy of homolysis (eV)
C-S	C[S] + FC(F)(F)OC1CC[CH]CC1	3.148
C-S	[CH3] + FC(F)(F)OC1CCC([S])CC1	3.205
C-H	CS[C]1CCC(OC(F)(F)F)CC1 + [H]	4.017
C-H	[CH2]SC1CCC(OC(F)(F)F)CC1 + [H]	4.059
C-H	CSC1[CH]CC(OC(F)(F)F)CC1 + [H]	4.268
C-H	CSC1CC[C](OC(F)(F)F)CC1 + [H]	4.300
C-H	CSC1C[CH]C(OC(F)(F)F)CC1 + [H]	4.356
C-O	CSC1CC[CH]CC1 + [O]C(F)(F)F	4.374
C-O	CSC1CCC([O])CC1 + F[C](F)F	4.591
C-F	CSC1CCC(O[C](F)F)CC1 + [F]	5.546

### CSC1CCC(SC)CC1

bond	radicals formed	enthalpy of homolysis (eV)
C-S	C[S] + CSC1CC[CH]CC1	3.157
C-S	[CH3] + CSC1CCC([S])CC1	3.201
C-H	CS[C]1CCC(SC)CC1 + [H]	4.018
C-H	[CH2]SC1CCC(SC)CC1 + [H]	4.048
C-H	CSC1[CH]CC(SC)CC1 + [H]	4.266

### CSC1CCC([N+](=O)[O-])CC1

bond	radicals formed	enthalpy of homolysis (eV)
C-N	CSC1CC[CH]CC1 + O=[N+][O-]	2.726
C-S	C[S] + O=[N+]([O-])C1CC[CH]CC1	3.147
C-S	[CH3] + O=[N+]([O-])C1CCC([S])CC1	3.208
C-H	CS[C]1CCC([N+](=O)[O-])CC1 + [H]	4.019
C-H	[CH2]SC1CCC([N+](=O)[O-])CC1 + [H]	4.060
C-H	CSC1[CH]CC([N+](=O)[O-])CC1 + [H]	4.268
C-H	CSC1C[CH]C([N+](=O)[O-])CC1 + [H]	4.334